Calculated enthalpies of homolysis (isolated molecules, 298.15 K, ±0.02 eV)

CC1CC(CO)OC1=O:

bond,radicals formed,enthalpy of homolysis (eV)
C-C,[CH3] + O=C1[CH]CC(CO)O1,3.689
C-C,CC1C[CH]OC1=O + [CH2]O,3.798
C-H,C[C]1CC(CO)OC1=O + [H],3.924
C-H,CC1CC([CH]O)OC1=O + [H],4.164
C-O,[CH2]C1CC(C)C(=O)O1 + [OH],4.176
C-H,CC1C[C](CO)OC1=O + [H],4.210
C-H,CC1[CH]C(CO)OC1=O + [H],4.340
C-H,[CH2]C1CC(CO)OC1=O + [H],4.441
O-H,CC1CC(C[O])OC1=O + [H],4.663

CC(=O)Nc1cccc(S(=O)(=O)NCF)c1:

bond,radicals formed,enthalpy of homolysis (eV)
N-S,CC(=O)Nc1cccc([S](=O)=O)c1 + [NH]CF,3.208
C-N,C[C]=O + [NH]c1cccc(S(=O)(=O)NCF)c1,3.661
C-S,CC(=O)Nc1c[c]ccc1 + O=[S](=O)NCF,3.737
C-C,[CH3] + O=[C]Nc1cccc(S(=O)(=O)NCF)c1,3.842
C-N,CC(=O)Nc1cccc(S([NH])(=O)=O)c1 + [CH2]F,4.132
C-H,[CH2]C(=O)Nc1cccc(S(=O)(=O)NCF)c1 + [H],4.251
N-H,CC(=O)[N]c1cccc(S(=O)(=O)NCF)c1 + [H],4.265
C-H,CC(=O)Nc1cccc(S(=O)(=O)N[CH]F)c1 + [H],4.339
N-H,CC(=O)Nc1cccc(S(=O)(=O)[N]CF)c1 + [H],4.564
C-N,CC([NH])=O + O=S(=O)(NCF)c1c[c]ccc1,4.793
C-F,[CH2]NS(=O)(=O)c1cccc(NC(C)=O)c1 + [F],4.846
C-H,CC(=O)Nc1c[c]cc(S(=O)(=O)NCF)c1 + [H],4.904
C-H,CC(=O)Nc1[c]ccc(S(=O)(=O)NCF)c1 + [H],4.922
C-H,CC(=O)Nc1[c]c(S(=O)(=O)NCF)ccc1 + [H],4.985
C-H,CC(=O)Nc1cc[c]c(S(=O)(=O)NCF)c1 + [H],4.993